Computed vibrations (gas phase, harmonic)

**CN(C)C[S@@](C)=O, C4H11NOS**

Harmonic vibrations (cm^-1): 59, 89, 155, 216, 248, 250, 289, 311, 352, 377, 414, 453, 688, 784, 868, 898, 949, 1008, 1070, 1075, 1107, 1124, 1149, 1195, 1285, 1313, 1319, 1337, 1446, 1460, 1464, 1471, 1488, 1494, 1506, 1510, 1520, 2959, 2962, 2979, 3042, 3083, 3089, 3092, 3129, 3136, 3149, 3162
Zero-point energy: 96.5 kcal/mol
Entropy at 298.15 K (vibrations below 60 cm^-1 counted as 60): 390.2 J/(mol K)
Rotational constants (GHz): 4.049, 1.272, 1.182

**N#C[C@@H]1O[C@@H]1C(=O)O, C4H3NO3**

Harmonic vibrations (cm^-1): 55, 115, 191, 260, 278, 466, 512, 551, 602, 641, 775, 798, 891, 945, 995, 1086, 1139, 1206, 1266, 1358, 1414, 1460, 1822, 2302, 3170, 3186, 3771
Zero-point energy: 44.7 kcal/mol
Entropy at 298.15 K (vibrations below 60 cm^-1 counted as 60): 355.6 J/(mol K)
Rotational constants (GHz): 3.320, 1.782, 1.439

**N#C[C@@H]1O[C@H]1C(=O)O, C4H3NO3**

Harmonic vibrations (cm^-1): 54, 122, 155, 239, 296, 416, 509, 564, 608, 659, 751, 870, 925, 946, 993, 1114, 1135, 1175, 1257, 1313, 1387, 1485, 1837, 2301, 3179, 3191, 3767
Zero-point energy: 44.7 kcal/mol
Entropy at 298.15 K (vibrations below 60 cm^-1 counted as 60): 358.1 J/(mol K)
Rotational constants (GHz): 5.580, 1.149, 1.070